# Computed geometry (isolated molecules, Å, at the energy minimum)

30
C11H16N2O
N 0.48 0.02 2.44
H -1.63 -2.06 -1.46
C -1.29 -0.35 0.76
H -1.17 1.50 -1.30
O 1.43 -1.90 -0.78
H 2.54 0.31 -1.17
H 0.38 1.64 0.49
C 0.26 -1.56 -0.79
C 0.74 0.98 -2.23
H 0.69 1.92 -2.77
H 2.06 -0.77 1.22
H 2.27 0.89 1.83
C -0.57 -0.90 2.01
H -1.29 -1.01 2.82
C 1.75 1.04 -1.04
C -2.62 1.90 1.28
H -3.15 2.80 1.50
N -0.71 -2.41 -1.23
H -0.19 -1.90 1.76
C -0.62 0.61 -1.61
C -0.23 -0.18 -0.35
C 1.54 0.17 1.44
H 0.86 -0.30 3.32
C -2.01 0.89 1.05
H -0.40 -3.25 -1.68
H 1.05 0.22 -2.94
H -2.04 -1.10 0.47
H -1.26 0.05 -2.30
C 0.89 0.72 0.19
H 2.21 2.03 -0.95

Structure: C#C[C@@H]1CNC[C@H]2CCC[C@@]21C(N)=O